## Bond dissociation enthalpy by substituent (computed, gas phase, 298.15 K, machine-learned potential, ±0.5 kcal/mol)

substituent: molecule; product; bond dissociation enthalpy (kcal/mol)
ethyl: CCC(CN)CC(N)=O; CCC([CH]N)CC(N)=O + [H]; 92.7
amino: NCC(N)CC(N)=O; N[CH]C(N)CC(N)=O + [H]; 92.9
H: NCCCC(N)=O; N[CH]CCC(N)=O + [H]; 93.0
vinyl: C=CC(CN)CC(N)=O; C=CC([CH]N)CC(N)=O + [H]; 93.1
hydroxymethyl: NCC(CO)CC(N)=O; N[CH]C(CO)CC(N)=O + [H]; 93.4
methyl: CC(CN)CC(N)=O; CC([CH]N)CC(N)=O + [H]; 93.7

dimethylphosphino: C=CCc1cccc(P(C)C)c1; C=CCc1cc[c]c(P(C)C)c1 + [H]; 111.7
acetyl: C=CCc1cccc(C(C)=O)c1; C=CCc1cc[c]c(C(C)=O)c1 + [H]; 112.1
methyl: C=CCc1cccc(C)c1; C=CCc1cc[c]c(C)c1 + [H]; 112.7
H: C=CCc1ccccc1; C=CCc1cc[c]cc1 + [H]; 112.8
carboxy: C=CCc1cccc(C(=O)O)c1; C=CCc1cc[c]c(C(=O)O)c1 + [H]; 114.1
trifluoromethyl: C=CCc1cccc(C(F)(F)F)c1; C=CCc1cc[c]c(C(F)(F)F)c1 + [H]; 114.3

mercapto: SC1CCCC1; SC1[CH]CCC1 + [H]; 96.0
methylthio: CSC1CCCC1; CSC1[CH]CCC1 + [H]; 96.1
hydroxymethyl: OCC1CCCC1; OCC1[CH]CCC1 + [H]; 96.3
methoxycarbonyl: COC(=O)C1CCCC1; COC(=O)C1[CH]CCC1 + [H]; 96.6
formyl: O=CC1CCCC1; O=CC1[CH]CCC1 + [H]; 96.8
nitro: O=[N+]([O-])C1CCCC1; O=[N+]([O-])C1[CH]CCC1 + [H]; 96.9
acetyl: CC(=O)C1CCCC1; CC(=O)C1[CH]CCC1 + [H]; 97.0
benzyl: c1ccc(CC2CCCC2)cc1; [CH]1CCCC1Cc1ccccc1 + [H]; 97.0
hydroxy: OC1CCCC1; OC1[CH]CCC1 + [H]; 97.0
dimethylamino: CN(C)C1CCCC1; CN(C)C1[CH]CCC1 + [H]; 97.4
cyano: N#CC1CCCC1; N#CC1[CH]CCC1 + [H]; 97.5
ethynyl: C#CC1CCCC1; C#CC1[CH]CCC1 + [H]; 97.6